**Effects of one substituent, calculated (isolated molecules, 298.15 K, ±2 kJ/mol)**

Bond dissociation enthalpy:

| substituent | molecule | product | bond dissociation enthalpy (kJ/mol) |
| --- | --- | --- | --- |
| mercapto | O=C(CS)Nc1cccc(Br)c1 | [NH]C(=O)CS + Brc1c[c]ccc1 | 468 |
| cyano | N#CCC(=O)Nc1cccc(Br)c1 | N#CCC([NH])=O + Brc1c[c]ccc1 | 472 |
| chloro | O=C(CCl)Nc1cccc(Br)c1 | [NH]C(=O)CCl + Brc1c[c]ccc1 | 472 |
| carbamoyl | NC(=O)CC(=O)Nc1cccc(Br)c1 | [NH]C(=O)CC(N)=O + Brc1c[c]ccc1 | 473 |
| methylsulfonyl | CS(=O)(=O)CC(=O)Nc1cccc(Br)c1 | CS(=O)(=O)CC([NH])=O + Brc1c[c]ccc1 | 473 |

| substituent | molecule | product | bond dissociation enthalpy (kJ/mol) |
| --- | --- | --- | --- |
| methylthio | C=CCSCSC | [CH2]C=C + CSC[S] | 249 |
| fluoro | C=CCSCF | [CH2]C=C + FC[S] | 254 |
| methoxy | C=CCSCOC | [CH2]C=C + COC[S] | 255 |
| ethynyl | C#CCSCC=C | C#CC[S] + [CH2]C=C | 261 |
| methoxycarbonyl | C=CCSCC(=O)OC | [CH2]C=C + COC(=O)C[S] | 262 |

Deprotonation enthalpy:

| substituent | molecule | product | deprotonation enthalpy (kJ/mol) |
| --- | --- | --- | --- |
| nitro | CC(=O)OOC(=O)C[N+](=O)[O-] | CC(=O)OOC(=O)[CH-][N+](=O)[O-] | 1365 |
| 4-nitrophenyl | CC(=O)OOC(=O)Cc1ccc([N+](=O)[O-])cc1 | CC(=O)OOC(=O)[CH-]c1ccc([N+](=O)[O-])cc1 | 1366 |
| 4-cyanophenyl | CC(=O)OOC(=O)Cc1ccc(C#N)cc1 | CC(=O)OOC(=O)[CH-]c1ccc(C#N)cc1 | 1377 |
| acetamido | CC(=O)NCC(=O)OOC(C)=O | CC(=O)N[CH-]C(=O)OOC(C)=O | 1462 |
| fluoro | CC(=O)OOC(=O)CF | CC(=O)OOC(=O)[CH-]F | 1470 |